**Conformers, computed (gas phase, atoms numbered as in the SMILES, hydrogens last, from a machine-learned potential, ±0.4 kJ/mol)**

C=CCS[C@H]1C[C@H](C)C(C#N)(C#N)N1

| conformer | shape | energy above the lowest (kJ/mol) |
| --- | --- | --- |
| 1 | C1-C2-C3-S4 -130°; C2-C3-S4-C5 75°; C3-S4-C5-C6 -69° | 0.00 |
| 2 | C1-C2-C3-S4 -115°; C2-C3-S4-C5 65°; C3-S4-C5-C6 157° | 0.85 |
| 3 | C1-C2-C3-S4 -114°; C2-C3-S4-C5 68°; C3-S4-C5-C6 78° | 2.63 |
| 4 | C1-C2-C3-S4 5°; C2-C3-S4-C5 97°; C3-S4-C5-C6 -59° | 5.78 |
| 5 | C1-C2-C3-S4 -116°; C2-C3-S4-C5 -96°; C3-S4-C5-C6 -62° | 6.45 |

C=CCS[C@H]1C[C@@H](C)C(C#N)(C#N)N1

| conformer | shape | energy above the lowest (kJ/mol) |
| --- | --- | --- |
| 1 | C1-C2-C3-S4 -117°; C2-C3-S4-C5 74°; C3-S4-C5-C6 167° | 0.00 |
| 2 | C1-C2-C3-S4 -133°; C2-C3-S4-C5 87°; C3-S4-C5-C6 -54° | 5.44 |
| 3 | C1-C2-C3-S4 -12°; C2-C3-S4-C5 -87°; C3-S4-C5-C6 -67° | 5.69 |
| 4 | C1-C2-C3-S4 107°; C2-C3-S4-C5 60°; C3-S4-C5-C6 158° | 7.50 |
| 5 | C1-C2-C3-S4 114°; C2-C3-S4-C5 -63°; C3-S4-C5-C6 -178° | 8.44 |

C=C(C)/C=C/C(=C)P(C)C

| conformer | shape | energy above the lowest (kJ/mol) |
| --- | --- | --- |
| 1 | C1-C2-C4-C5 -179°; C4-C5-C6-C7 -170°; C5-C6-P8-C9 175° | 0.00 |
| 2 | C1-C2-C4-C5 -180°; C4-C5-C6-C7 -38°; C5-C6-P8-C9 -67° | 6.72 |
| 3 | C1-C2-C4-C5 180°; C4-C5-C6-C7 -40°; C5-C6-P8-C9 -42° | 8.33 |
| 4 | C1-C2-C4-C5 180°; C4-C5-C6-C7 -180°; C5-C6-P8-C9 -129° | 8.50 |
| 5 | C1-C2-C4-C5 -36°; C4-C5-C6-C7 169°; C5-C6-P8-C9 -74° | 12.64 |

C[Si](C)(C)/C=C/C[Si](C)(C)C

| conformer | shape | energy above the lowest (kJ/mol) |
| --- | --- | --- |
| 1 | C1-Si2-C5-C6 119°; C5-C6-C7-Si8 -100°; C6-C7-Si8-C9 -53° | 0.00 |
| 2 | C1-Si2-C5-C6 -3°; C5-C6-C7-Si8 -11°; C6-C7-Si8-C9 67° | 12.71 |

CSc1cccc(C(=O)CS)c1

| conformer | shape | energy above the lowest (kJ/mol) |
| --- | --- | --- |
| 1 | C1-S2-C3-C4 179°; C6-C7-C8-O9 -177°; C7-C8-C10-S11 -81°; C8-C10-S11-H21 -59° | 0.00 |
| 2 | C1-S2-C3-C4 180°; C6-C7-C8-O9 -180°; C7-C8-C10-S11 179°; C8-C10-S11-H21 2° | 0.33 |
| 3 | C1-S2-C3-C4 0°; C6-C7-C8-O9 2°; C7-C8-C10-S11 180°; C8-C10-S11-H21 2° | 3.03 |
| 4 | C1-S2-C3-C4 -118°; C6-C7-C8-O9 6°; C7-C8-C10-S11 -79°; C8-C10-S11-H21 -58° | 5.38 |

FCc1ncccc1-c1ccccc1

| conformer | shape | energy above the lowest (kJ/mol) |
| --- | --- | --- |
| 1 | F1-C2-C3-N4 -92°; C7-C8-C9-C10 129° | 0.00 |
| 2 | F1-C2-C3-N4 0°; C7-C8-C9-C10 90° | 15.36 |